**Calculated conformers (gas phase, atoms numbered as in the SMILES, hydrogens last, ±0.1 kcal/mol)**

**CN(C)CC(=O)OC(=O)CC(F)(F)F**

| conformer | shape | energy above the lowest (kcal/mol) |
| --- | --- | --- |
| 1 | C1-N2-C4-C5 156°; N2-C4-C5-O6 144°; C4-C5-O7-C8 -32°; C5-O7-C8-O9 -41°; O7-C8-C10-C11 -176° | 0.00 |
| 2 | C1-N2-C4-C5 -76°; N2-C4-C5-O6 145°; C4-C5-O7-C8 -37°; C5-O7-C8-O9 -35°; O7-C8-C10-C11 79° | 1.66 |
| 3 | C1-N2-C4-C5 -64°; N2-C4-C5-O6 -6°; C4-C5-O7-C8 -81°; C5-O7-C8-O9 -3°; O7-C8-C10-C11 -82° | 3.06 |
| 4 | C1-N2-C4-C5 -71°; N2-C4-C5-O6 -5°; C4-C5-O7-C8 -87°; C5-O7-C8-O9 -2°; O7-C8-C10-C11 -78° | 3.58 |
| 5 | C1-N2-C4-C5 72°; N2-C4-C5-O6 -4°; C4-C5-O7-C8 143°; C5-O7-C8-O9 -19°; O7-C8-C10-C11 56° | 3.90 |

**O=C(Cc1cccs1)/N=C/c1ccco1**

| conformer | shape | energy above the lowest (kcal/mol) |
| --- | --- | --- |
| 1 | O1-C2-C3-C4 -119°; C2-C3-C4-C5 -104°; O1-C2-N9-C10 49°; N9-C10-C11-C12 1° | 0.00 |
| 2 | O1-C2-C3-C4 -114°; C2-C3-C4-C5 98°; O1-C2-N9-C10 46°; N9-C10-C11-C12 1° | 0.01 |
| 3 | O1-C2-C3-C4 124°; C2-C3-C4-C5 102°; O1-C2-N9-C10 -51°; N9-C10-C11-C12 -2° | 0.01 |
| 4 | O1-C2-C3-C4 -121°; C2-C3-C4-C5 -103°; O1-C2-N9-C10 53°; N9-C10-C11-C12 -179° | 0.27 |

**CN[C@]12OCC[C@@]1(/N=N/c1noc(C(F)(F)F)n1)N2C(=O)OC**

| conformer | shape | energy above the lowest (kcal/mol) |
| --- | --- | --- |
| 1 | C1-N2-C3-O4 66°; C6-C7-N8-N9 -2°; N8-N9-C10-N11 -176°; O12-C13-C14-F15 -70°; C7-N19-C20-O21 136° | 0.00 |
| 2 | C1-N2-C3-O4 -82°; C6-C7-N8-N9 -11°; N8-N9-C10-N11 174°; O12-C13-C14-F15 166°; C7-N19-C20-O21 -43° | 1.17 |
| 3 | C1-N2-C3-O4 -69°; C6-C7-N8-N9 1°; N8-N9-C10-N11 -37°; O12-C13-C14-F15 -60°; C7-N19-C20-O21 -42° | 1.68 |
| 4 | C1-N2-C3-O4 46°; C6-C7-N8-N9 153°; N8-N9-C10-N11 -41°; O12-C13-C14-F15 -47°; C7-N19-C20-O21 134° | 1.86 |
| 5 | C1-N2-C3-O4 -64°; C6-C7-N8-N9 163°; N8-N9-C10-N11 -178°; O12-C13-C14-F15 161°; C7-N19-C20-O21 136° | 2.18 |